Reaction enthalpies from bond strengths, calculated (isolated molecules, 298.15 K, bond dissociation enthalpies in kcal/mol, ±0.5 kcal/mol)

C[Si](C)(C)C(=O)C=O + hydrogen sulfide, S -> C[Si](C)(C)C(=O)S + formaldehyde, C=O: ΔH -1.1 kcal/mol
  broken: C-C in C[Si](C)(C)C(=O)C=O 64.5, S-H in hydrogen sulfide, S 90.9
  formed: C-S in C[Si](C)(C)C(=O)S 68.4, C-H in formaldehyde, C=O 88.1